Relaxed molecules: calculated positions (nm); atoms in no particular order

atom  x (nm)   y (nm)   z (nm)
H1    -0.1026  0.1312   -0.3148
C2    -0.0577  0.1129   -0.1348
N3    0.0245   0.0800   0.0972
O4    -0.0239  0.1061   -0.2648
N5    -0.0189  -0.1399  0.1775
O6    0.0353   -0.1622  -0.0934
H7    0.0536   -0.1265  0.2468
C8    -0.0789  -0.0105  0.1445
H9    0.0178   -0.1853  -0.0004
H10   0.1645   -0.0403  -0.1886
H11   -0.1248  0.0377   0.2311
C12   0.1249   -0.0539  -0.0884
H13   -0.0886  -0.2017  0.2170
H14   -0.1571  -0.0284  0.0706
H15   0.1337   0.1552   -0.0598
H16   0.2080   -0.0737  -0.0202
H17   -0.0022  0.1741   0.1217
C18   0.0591   0.0768   -0.0440
O19   -0.1665  0.1484   -0.0975

Bonds of each atom but hydrogen, with their lengths:
C2: O4 0.1345, C18 0.1523, O19 0.1204
N3: C8 0.1453, H17 0.1008, C18 0.1454
O4: H1 0.0966, C2 0.1345
N5: H7 0.1012, C8 0.1464, H13 0.1012
O6: H9 0.0974, C12 0.1406
C8: N3 0.1453, N5 0.1464, H11 0.1092, H14 0.1091
C12: O6 0.1406, H10 0.1086, H16 0.1093, C18 0.1529
C18: C2 0.1523, N3 0.1454, C12 0.1529, H15 0.1094
O19: C2 0.1204

Double bond: C2=O19

SMILES: NCN[C@@H](CO)C(=O)O

Atoms in the order of the SMILES: N5, C8, N3, C18, C12, O6, C2, O19, O4

atom  x (nm)   y (nm)   z (nm)
C1    0.2120   0.0645   -0.2007
O2    0.2661   0.0244   -0.3168
H3    -0.2239  -0.2505  0.1018
H4    0.1075   0.0678   0.0551
O5    0.1975   0.1801   -0.1705
H6    0.2242   0.1944   -0.4286
C7    -0.0299  -0.0881  0.0198
F8    -0.4047  0.0034   0.4238
C9    -0.1294  0.0598   0.1976
H10   -0.3911  -0.2120  0.2820
H11   0.3841   0.1914   -0.3527
C12   -0.2233  -0.1573  0.1569
C13   -0.1276  -0.0604  0.1258
H14   -0.0517  -0.1746  -0.0420
C15   -0.3171  -0.1372  0.2575
C16   0.1770   -0.0540  -0.1141
H17   0.1387   -0.1342  -0.1769
H18   0.3496   0.0832   -0.4906
C19   -0.2223  0.0817   0.2982
H20   -0.0585  0.1379   0.1738
C21   -0.3145  -0.0177  0.3265
C22   0.0815   -0.0185  -0.0049
H23   0.2718   -0.0894  -0.0724
H24   -0.2247  0.1742   0.3538
C25   0.3086   0.1311   -0.4025

Bonds of each atom but hydrogen, with their lengths:
C1: O2 0.1342, O5 0.1204, C16 0.1509
O2: C1 0.1342, C25 0.1433
O5: C1 0.1204
C7: C13 0.1468, H14 0.1085, C22 0.1337
F8: C21 0.1343
C9: C13 0.1400, C19 0.1387, H20 0.1081
C12: H3 0.1083, C13 0.1397, C15 0.1390
C13: C7 0.1468, C9 0.1400, C12 0.1397
C15: H10 0.1080, C12 0.1390, C21 0.1380
C16: C1 0.1509, H17 0.1088, C22 0.1493, H23 0.1094
C19: C9 0.1387, C21 0.1385, H24 0.1080
C21: F8 0.1343, C15 0.1380, C19 0.1385
C22: H4 0.1083, C7 0.1337, C16 0.1493
C25: O2 0.1433, H6 0.1087, H11 0.1087, H18 0.1083

Double bonds: C1=O5, C7=C22
Aromatic bonds: C9:C13, C9:C19, C12:C13, C12:C15, C15:C21, C19:C21

SMILES: COC(=O)C/C=C/c1ccc(F)cc1

Atoms in the order of the SMILES: C25, O2, C1, O5, C16, C22, C7, C13, C9, C19, C21, F8, C15, C12

atom  x (nm)   y (nm)   z (nm)
H1    -0.1202  0.0088   -0.2389
N2    0.1355   -0.0861  0.0415
H3    -0.1600  0.0254   0.1201
H4    -0.2368  -0.0108  -0.1063
C5    -0.0587  0.0501   0.0860
C6    0.2344   -0.1886  0.0648
C7    -0.1301  -0.0132  -0.1328
H8    0.1406   -0.0244  -0.0379
H9    0.1918   -0.2613  0.1334
H10   0.2602   -0.2377  -0.0287
H11   0.3251   -0.1478  0.1096
N12   -0.0531  0.0833   -0.0554
H13   -0.0925  -0.1137  -0.1145
H14   -0.0434  0.2898   -0.0243
H15   -0.2086  0.2286   -0.0474
O16   0.0108   -0.1311  0.2260
C17   0.0315   -0.0660  0.1251
H18   -0.0977  0.2406   -0.1851
C19   -0.1038  0.2176   -0.0790
H20   -0.0250  0.1363   0.1438

Bonds of each atom but hydrogen, with their lengths:
N2: C6 0.1443, H8 0.1007, C17 0.1349
C5: H3 0.1097, N12 0.1454, C17 0.1521, H20 0.1091
C6: N2 0.1443, H9 0.1087, H10 0.1087, H11 0.1091
C7: H1 0.1088, H4 0.1100, N12 0.1457, H13 0.1089
N12: C5 0.1454, C7 0.1457, C19 0.1455
O16: C17 0.1218
C17: N2 0.1349, C5 0.1521, O16 0.1218
C19: N12 0.1455, H14 0.1089, H15 0.1100, H18 0.1087

Double bond: O16=C17

SMILES: CNC(=O)CN(C)C

Atoms in the order of the SMILES: C6, N2, C17, O16, C5, N12, C7, C19

atom  x (nm)   y (nm)   z (nm)
H1    -0.1135  -0.1684  0.0948
H2    0.0501   0.3802   0.2164
C3    -0.0598  -0.0945  -0.3536
H4    -0.0625  -0.0815  -0.4603
H5    0.0336   -0.2041  0.1872
H6    0.2411   0.2250   0.2434
S7    0.2138   -0.2511  -0.0173
H8    -0.1953  0.0533   0.0883
C9    0.0071   0.0031   0.1375
H10   0.2136   -0.0151  0.1922
H11   -0.1685  0.2935   0.1392
C12   0.1454   0.1879   0.2094
O13   -0.1235  -0.0927  -0.1395
C14   -0.0998  0.0910   0.1225
C15   0.0381   0.2751   0.1943
C16   -0.1598  -0.0643  -0.2663
C17   -0.0078  -0.1443  0.1064
C18   0.0466   -0.1457  -0.2750
C19   0.1301   0.0528   0.1810
C20   0.0668   -0.1796  -0.0203
H21   0.1431   -0.1801  -0.3075
C22   -0.0846  0.2264   0.1510
C23   0.0041   -0.1428  -0.1448
H24   -0.2586  -0.0239  -0.2790

Bonds of each atom but hydrogen, with their lengths:
C3: H4 0.1075, C16 0.1361, C18 0.1418
S7: C20 0.1635
C9: C14 0.1392, C17 0.1514, C19 0.1396
C12: H6 0.1081, C15 0.1391, C19 0.1389
O13: C16 0.1349, C23 0.1372
C14: H8 0.1082, C9 0.1392, C22 0.1392
C15: H2 0.1081, C12 0.1391, C22 0.1389
C16: C3 0.1361, O13 0.1349, H24 0.1075
C17: H1 0.1090, H5 0.1087, C9 0.1514, C20 0.1512
C18: C3 0.1418, H21 0.1075, C23 0.1370
C19: C9 0.1396, H10 0.1082, C12 0.1389
C20: S7 0.1635, C17 0.1512, C23 0.1442
C22: H11 0.1081, C14 0.1392, C15 0.1389
C23: O13 0.1372, C18 0.1370, C20 0.1442

Double bond: S7=C20
Aromatic bonds: C3:C16, C3:C18, C9:C14, C9:C19, C12:C15, C12:C19, O13:C16, O13:C23, C14:C22, C15:C22, C18:C23

SMILES: S=C(Cc1ccccc1)c1ccco1

Atoms in the order of the SMILES: S7, C20, C17, C9, C14, C22, C15, C12, C19, C23, C18, C3, C16, O13